A molecule relaxed and distorted, computed positions (Å). Atoms in the order of the SMILES, hydrogens last

## COCC(F)(F)F

Relaxed:
atom x y z
C1 1.860 0.214 0.345
O2 0.529 0.665 0.205
C3 -0.329 -0.381 -0.130
C4 -1.729 0.172 -0.248
F5 -2.573 -0.821 -0.557
F6 -2.147 0.720 0.891
F7 -1.824 1.096 -1.203
H8 2.231 -0.210 -0.592
H9 1.937 -0.539 1.132
H10 2.461 1.077 0.612
H11 -0.346 -1.161 0.637
H12 -0.069 -0.834 -1.092

273.2 kJ/mol higher:
atom x y z
C1 1.840 0.201 0.316
O2 0.558 0.564 0.137
C3 -0.323 -0.438 -0.004
C4 -1.843 0.266 -0.320
F5 -2.549 -0.756 -0.584
F6 -2.038 0.743 0.863
F7 -1.741 1.042 -1.186
H8 2.093 -0.173 -0.590
H9 2.033 -0.495 1.137
H10 2.554 1.070 0.658
H11 -0.363 -1.176 0.682
H12 -0.096 -0.826 -1.112